Conformers, computed (isolated molecules, atoms numbered as in the SMILES, hydrogens last, from a machine-learned potential, ±0.4 kJ/mol)

O=C(N[C@H]1CC[C@H]2CS[C@H]2C1)c1ncc2ccccc2n1:

conformer: shape, ΔE (kJ/mol)
- 1: O1-C2-N3-C4 5°; C2-N3-C4-C5 80°; O1-C2-C12-N13 4°, 0.0
- 2: O1-C2-N3-C4 3°; C2-N3-C4-C5 85°; O1-C2-C12-N13 -173°, 0.7
- 3: O1-C2-N3-C4 2°; C2-N3-C4-C5 79°; O1-C2-C12-N13 -175°; N3 on C4 equatorial; C8 on C7 axial; S9 on C10 axial, 5.0
- 4: O1-C2-N3-C4 -5°; C2-N3-C4-C5 159°; O1-C2-C12-N13 -5°; N3 on C4 equatorial; C8 on C7 axial; S9 on C10 axial, 6.5
- 5: O1-C2-N3-C4 -6°; C2-N3-C4-C5 151°; O1-C2-C12-N13 176°, 10.3

O=C(N[C@H]1CC[C@H]2CS[C@@H]2C1)c1ncc2ccccc2n1:

- 1: O1-C2-N3-C4 -1°; C2-N3-C4-C5 78°; O1-C2-C12-N13 -177°; N3 on C4 axial; C8 on C7 equatorial; S9 on C10 equatorial, 0.0
- 2: O1-C2-N3-C4 -2°; C2-N3-C4-C5 160°; O1-C2-C12-N13 -1°; N3 on C4 axial; C8 on C7 equatorial; S9 on C10 equatorial, 0.1
- 3: O1-C2-N3-C4 -1°; C2-N3-C4-C5 154°; O1-C2-C12-N13 -7°; N3 on C4 axial; C8 on C7 equatorial; S9 on C10 equatorial, 0.2
- 4: O1-C2-N3-C4 1°; C2-N3-C4-C5 79°; O1-C2-C12-N13 -179°, 14.7
- 5: O1-C2-N3-C4 2°; C2-N3-C4-C5 77°; O1-C2-C12-N13 0°, 15.2